Geometry and vibrations of Fc1ccc2cc(Cl)oc2c1, C8H4ClFO (calculated, gas phase, Å, at the energy minimum):

15
C8H4ClFO
F 1.1889 -0.6462 -3.1506
C 0.8263 -0.3852 -1.8839
C 1.8348 -0.1805 -0.9433
C 1.5038 0.0914 0.3751
C 0.1537 0.1524 0.7270
C -0.5831 0.3974 1.9418
C -1.8826 0.3144 1.5872
Cl -3.2974 0.4894 2.4978
O -2.0680 0.0398 0.2632
C -0.8107 -0.0597 -0.2610
C -0.5219 -0.3333 -1.5871
H 2.8634 -0.2379 -1.2656
H 2.2797 0.2514 1.1093
H -0.2084 0.6022 2.9278
H -1.2786 -0.4954 -2.3379

Vibrational wavenumbers, cm⁻¹: 95, 192, 194, 286, 364, 372, 381, 440, 485, 536, 615, 633, 639, 748, 775, 799, 831, 840, 862, 942, 957, 981, 1111, 1123, 1159, 1201, 1264, 1301, 1320, 1378, 1464, 1528, 1597, 1647, 1672, 3203, 3221, 3235, 3277
Zero-point energy: 62.4 kcal/mol
Entropy at 298.15 K (vibrations below 60 cm^-1 counted as 60): 375.2 J/(mol K)
Rotational constants (GHz): 3.248, 0.505, 0.437